## Acidities, computed (gas phase, 298.15 K, from a machine-learned potential, ±0.5 kcal/mol)

### NC(=O)c1cocc1Cc1ccccc1

ion formed: atom; deprotonation enthalpy (kcal/mol)
[NH-]C(=O)c1cocc1Cc1ccccc1: N; 351.9

### C=CC(NC=CC#N)NC(C)=O

C=CC([N-]C=CC#N)NC(C)=O: N; 340.6
C=CC([N-]C(C)=O)NC=CC#N: N; 340.9
C=CC(NC=CC#N)NC([CH2-])=O: C; 361.2

### COC(=O)N(C)c1cnn[nH]1

COC(=O)N(C)c1cnn[n-]1: N; 337.7

### C=CC(CC(C)=O)OC=N

C=CC([CH-]C(C)=O)OC=N: C; 349.3
C=CC(CC([CH2-])=O)OC=N: C; 358.5

### C=CN1CC(C=O)CC1=O

C=CN1C[C-](C=O)CC1=O: C; 350.7
C=CN1CC(C=O)[CH-]C1=O: C; 355.1

### O=[N+]([O-])c1cnccc1O

O=[N+]([O-])c1cnccc1[O-]: O; 330.4

### OCCC=Cc1cccc(F)c1

[O-]CCC=Cc1cccc(F)c1: O; 367.2